Computed bond strengths (isolated molecules, 298.15 K, from a machine-learned potential, ±2 kJ/mol):

OCCCCCCCO

bond	radicals formed	bond dissociation enthalpy (kJ/mol)
C-O	[OH] (hydroxyl radical) + [CH2]CCCCCCO	401
C-C	[CH2]O + [CH2]CCCCCO	367
C-C	[CH2]CO + [CH2]CCCCO	379
C-C	[CH2]CCO + [CH2]CCCO	379
O-H	[O]CCCCCCCO + [H] (hydrogen atom)	445
C-H	O[CH]CCCCCCO + [H] (hydrogen atom)	395
C-H	OC[CH]CCCCCO + [H] (hydrogen atom)	416
C-H	OCC[CH]CCCCO + [H] (hydrogen atom)	409
C-H	OCCC[CH]CCCO + [H] (hydrogen atom)	409

ON1CCOC(C2CC2)C1

bond	radicals formed	bond dissociation enthalpy (kJ/mol)
N-O	[OH] (hydroxyl radical) + C1COC(C2CC2)C[N]1	262
C-C	ON1C[CH]OCC1 + [CH]1CC1	410
O-H	[O]N1CCOC(C2CC2)C1 + [H] (hydrogen atom)	315
C-H	ON1[CH]COC(C2CC2)C1 + [H] (hydrogen atom)	403
C-H	ON1C[CH]OC(C2CC2)C1 + [H] (hydrogen atom)	405
C-H	ON1CCO[C](C2CC2)C1 + [H] (hydrogen atom)	396
C-H	ON1CCOC([C]2CC2)C1 + [H] (hydrogen atom)	452
C-H	ON1CCOC(C2[CH]C2)C1 + [H] (hydrogen atom)	457
C-H	ON1[CH]C(C2CC2)OCC1 + [H] (hydrogen atom)	403

CN(C)c1cncnc1

bond	radicals formed	bond dissociation enthalpy (kJ/mol)
C-N	[CH3] (methyl radical) + C[N]c1cncnc1	298
C-N	C[N]C + [c]1cncnc1	401
C-H	[CH2]N(C)c1cncnc1 + [H] (hydrogen atom)	380
C-H	CN(C)c1[c]ncnc1 + [H] (hydrogen atom)	435
C-H	CN(C)c1cn[c]nc1 + [H] (hydrogen atom)	460

CN(C)C1COC(C(=O)N=[N+]=[N-])C1

bond	radicals formed	bond dissociation enthalpy (kJ/mol)
C-N	[CH3] (methyl radical) + C[N]C1COC(C(=O)N=[N+]=[N-])C1	329
C-N	C[N]C + [N-]=[N+]=NC(=O)C1C[CH]CO1	326
C-C	CN(C)C1C[CH]OC1 + [N-]=[N+]=N[C]=O	348
C-N	CN(C)C1COC([C]=O)C1 + [N]=[N+]=[N-]	325
C-H	[CH2]N(C)C1COC(C(=O)N=[N+]=[N-])C1 + [H] (hydrogen atom)	392
C-H	CN(C)[C]1COC(C(=O)N=[N+]=[N-])C1 + [H] (hydrogen atom)	381
C-H	CN(C)C1[CH]OC(C(=O)N=[N+]=[N-])C1 + [H] (hydrogen atom)	401
C-H	CN(C)C1CO[C](C(=O)N=[N+]=[N-])C1 + [H] (hydrogen atom)	340
C-H	CN(C)C1[CH]C(C(=O)N=[N+]=[N-])OC1 + [H] (hydrogen atom)	417

N#CCCC(CC=O)c1ccc(C(F)(F)F)cc1

bond	radicals formed	bond dissociation enthalpy (kJ/mol)
C-C	[C]#N + [CH2]CC(CC=O)c1ccc(C(F)(F)F)cc1	506
C-C	[CH2]C#N + [CH2]C(CC=O)c1ccc(C(F)(F)F)cc1	348
C-C	[CH2]CC#N + O=CC[CH]c1ccc(C(F)(F)F)cc1	326
C-C	N#CCC[CH]c1ccc(C(F)(F)F)cc1 + [CH2]C=O	295
C-C	[CH2]C(CCC#N)c1ccc(C(F)(F)F)cc1 + [CH]=O (formyl radical)	344
C-C	N#CCC[CH]CC=O + FC(F)(F)c1cc[c]cc1	427
C-C	N#CCCC(CC=O)c1cc[c]cc1 + F[C](F)F	462
C-F	N#CCCC(CC=O)c1ccc([C](F)F)cc1 + [F] (fluorine atom)	498
C-H	N#C[CH]CC(CC=O)c1ccc(C(F)(F)F)cc1 + [H] (hydrogen atom)	390
C-H	N#CC[CH]C(CC=O)c1ccc(C(F)(F)F)cc1 + [H] (hydrogen atom)	419
C-H	N#CCC[C](CC=O)c1ccc(C(F)(F)F)cc1 + [H] (hydrogen atom)	367
C-H	N#CCCC([CH]C=O)c1ccc(C(F)(F)F)cc1 + [H] (hydrogen atom)	383
C-H	N#CCCC(C[C]=O)c1ccc(C(F)(F)F)cc1 + [H] (hydrogen atom)	374
C-H	N#CCCC(CC=O)c1[c]cc(C(F)(F)F)cc1 + [H] (hydrogen atom)	468
C-H	N#CCCC(CC=O)c1c[c]c(C(F)(F)F)cc1 + [H] (hydrogen atom)	474

CC(Br)CCC(N)=O

bond	radicals formed	bond dissociation enthalpy (kJ/mol)
C-C	[CH3] (methyl radical) + NC(=O)CC[CH]Br	379
C-Br	C[CH]CCC(N)=O + [Br] (bromine atom)	307
C-C	C[CH]Br + [CH2]CC(N)=O	380
C-C	[CH2]C(C)Br + [CH2]C(N)=O	360
C-C	[CH2]CC(C)Br + N[C]=O	372
C-N	CC(Br)CC[C]=O + [NH2] (amino radical)	417
C-H	[CH2]C(Br)CCC(N)=O + [H] (hydrogen atom)	418
C-H	C[C](Br)CCC(N)=O + [H] (hydrogen atom)	409
C-H	CC(Br)[CH]CC(N)=O + [H] (hydrogen atom)	411
C-H	CC(Br)C[CH]C(N)=O + [H] (hydrogen atom)	398
N-H	CC(Br)CCC([NH])=O + [H] (hydrogen atom)	471

CN(C)CC(O)CCl

bond	radicals formed	bond dissociation enthalpy (kJ/mol)
C-N	[CH3] (methyl radical) + C[N]CC(O)CCl	328
C-N	C[N]C + [CH2]C(O)CCl	340
C-C	[CH2]N(C)C + O[CH]CCl	330
C-O	CN(C)C[CH]CCl + [OH] (hydroxyl radical)	402
C-C	CN(C)C[CH]O + [CH2]Cl	353
C-Cl	[CH2]C(O)CN(C)C + [Cl] (chlorine atom)	358
C-H	[CH2]N(C)CC(O)CCl + [H] (hydrogen atom)	394
C-H	CN(C)[CH]C(O)CCl + [H] (hydrogen atom)	390
C-H	CN(C)C[C](O)CCl + [H] (hydrogen atom)	376
O-H	CN(C)CC([O])CCl + [H] (hydrogen atom)	439
C-H	CN(C)CC(O)[CH]Cl + [H] (hydrogen atom)	413